# Conformers, computed (gas phase, atoms numbered as in the SMILES, hydrogens last, machine-learned potential, ±0.4 kJ/mol)

## CS(=O)(=O)c1ccc2c(O)c[nH]c2c1

conformer: shape, relative energy (kJ/mol)
- 1: C1-S2-C5-C6 -83°; C8-C9-O10-H20 -180°, 0.0
- 2: C1-S2-C5-C6 -84°; C8-C9-O10-H20 -7°, 0.1

## CS(=O)(=O)c1ccc2c(S)c[nH]c2c1

- 1: C1-S2-C5-C6 -80°; C8-C9-S10-H20 -78°, 0.0
- 2: C1-S2-C5-C6 80°; C8-C9-S10-H20 -79°, 0.3

## CS(=O)(=O)c1ccc2c([N+](=O)[O-])c[nH]c2c1

- 1: C1-S2-C5-C6 -81°; C8-C9-N10-O11 1°, 0.0
- 2: C1-S2-C5-C6 1°; C8-C9-N10-O11 0°, 16.5

## CSc1c[nH]c2cc(-c3ccccc3)ccc12

- 1: C1-S2-C3-C4 -107°; C7-C8-C9-C10 -141°, 0.0
- 2: C1-S2-C3-C4 107°; C7-C8-C9-C10 -140°, 0.1
- 3: C1-S2-C3-C4 2°; C7-C8-C9-C10 39°, 6.7

## CSc1c[nH]c2cc(C#N)ccc12

- 1: C1-S2-C3-C4 105°, 0.0
- 2: C1-S2-C3-C4 1°, 5.9

## CSc1c[nH]c2cc(C(C)=O)ccc12

- 1: C1-S2-C3-C4 -105°; C7-C8-C9-C10 -179°, 0.0
- 2: C1-S2-C3-C4 -106°; C7-C8-C9-C10 0°, 2.7
- 3: C1-S2-C3-C4 2°; C7-C8-C9-C10 -178°, 6.6
- 4: C1-S2-C3-C4 43°; C7-C8-C9-C10 179°, 8.5